# Geometry (calculated, isolated molecules, Å, at the energy minimum)

22
C6H9F3O4
C 1.168 1.130 -2.114
C -2.221 -1.213 0.552
C -1.739 -0.060 -0.289
F -2.397 -2.336 -0.140
F -3.396 -0.908 1.117
C 1.507 0.787 2.317
F -1.367 -1.495 1.553
H 0.671 -1.747 -1.227
H 1.354 -0.098 2.928
H 1.146 2.045 -2.695
C 0.729 -0.212 0.369
C -0.301 -0.166 -0.779
H -2.380 0.009 -1.166
H -1.846 0.848 0.298
H 1.291 1.687 2.879
H 1.374 0.285 -2.769
O -0.127 -1.305 -1.549
O 0.577 0.787 1.223
H 2.526 0.798 1.942
H 1.953 1.206 -1.358
O 1.591 -1.053 0.428
O -0.115 1.011 -1.519
SMILES: COC(=O)[C@@](O)(CC(F)(F)F)OC

42
C12H20N6O4
C 0.925 1.050 -3.601
C 0.233 -0.599 0.021
H 1.939 -2.031 1.530
C 1.068 1.192 1.415
N -0.750 -1.930 2.574
H -2.706 -0.979 1.184
H 1.724 -2.945 -4.738
O 2.195 0.866 1.715
H -0.975 1.438 -2.625
C -1.863 1.197 2.568
H -3.272 0.575 0.546
C 1.010 -0.418 -3.324
O 0.220 -0.178 3.743
H -2.214 0.406 3.236
O 1.393 -2.540 -3.933
O 2.324 -1.657 3.474
H -0.607 -2.490 3.406
C 1.651 -1.553 2.475
H 1.034 -0.425 4.211
H -0.530 2.619 -3.855
C 0.373 -2.058 -1.489
H -1.096 1.755 3.095
C -0.020 0.084 1.347
H -2.694 1.866 2.341
H -1.110 1.028 -4.343
H -0.031 3.008 1.707
C -2.407 -0.081 0.635
N 0.579 0.099 -1.038
C 0.268 -0.888 2.541
H 1.614 3.197 1.043
H 1.387 1.201 -4.574
H 1.511 1.583 -2.854
C -0.514 1.561 -3.603
H 0.376 -2.962 -2.063
H -2.106 -0.363 -0.372
C 0.711 2.595 1.028
H 0.264 2.586 0.035
H -0.675 -2.523 1.755
N -1.356 0.677 1.303
N 1.361 -1.186 -4.282
N 0.671 -0.842 -2.019
N 0.092 -1.939 -0.214
SMILES: CC/C(=N/O)n1cnc([C@@](C(C)=O)(N(C)C)[C@](N)(O)C=O)n1

42
C12H20N6O4
C 2.050 -0.026 -3.584
N 0.338 2.797 -3.288
H -1.904 -2.832 0.212
H 2.237 -0.926 -4.166
H -0.044 -0.458 -3.259
H -2.902 -1.040 1.160
C -0.356 -1.941 0.862
N 0.946 -2.295 0.331
H 0.939 -3.274 0.068
C -0.339 0.528 0.341
C 1.079 -0.418 2.200
O 1.236 -1.012 3.239
C -1.207 0.720 3.424
H -0.819 3.363 -0.963
C -2.723 -0.260 1.887
N -0.072 1.447 -1.521
O -1.377 -2.075 -0.092
H 2.350 -0.214 -2.555
H 2.364 0.138 0.578
N -1.374 -0.355 2.444
H -1.287 1.713 2.971
C -0.592 2.355 -0.666
N -0.769 1.814 0.518
H 0.665 3.794 -4.816
C 0.569 0.347 -3.658
C -0.299 -0.492 1.455
H 1.075 -1.764 -0.524
N 0.094 0.267 -0.878
H -2.003 0.610 4.160
H 1.848 1.475 1.598
H -0.014 -2.862 2.894
C 0.283 1.588 -2.881
O -1.583 -3.686 1.913
O 0.678 2.850 -4.642
H 2.667 0.776 -3.985
H 3.062 0.319 2.209
H -0.262 0.629 3.948
C -0.671 -2.898 2.023
C 2.167 0.431 1.607
H -3.426 -0.380 2.711
H -2.908 0.711 1.414
H 0.282 0.534 -4.690
SMILES: CC/C(=N\O)n1cnc([C@@](C(C)=O)(N(C)C)[C@](N)(O)C=O)n1